# Electron affinities of radicals, computed (gas phase, 298.15 K, ±2 kJ/mol)

radical	anion	electron affinity (kJ/mol)
O=C(O)CC1COC(=O)[C]1O	O=C(O)CC1COC(=O)[C-]1O	182.1
[O]C1CC(C2CC2)CO1	[O-]C1CC(C2CC2)CO1	226.4
O=C(O)[CH]C1COC(=O)C1O	O=C(O)[CH-]C1COC(=O)C1O	236.5
[O]C(=O)CC1COC(=O)C1O	O=C([O-])CC1COC(=O)C1O	381.1